# Computed proton affinities (isolated molecules, 298.15 K, ±2 kJ/mol)

## N#CC1(C(F)(F)F)CCc2cnccc21

{"ion_formed": "N#CC1(C(F)(F)F)CCc2c[nH+]ccc21", "atom": "N", "proton_affinity_kj_per_mol": 910.8}
{"ion_formed": "[NH+]#CC1(C(F)(F)F)CCc2cnccc21", "atom": "N", "proton_affinity_kj_per_mol": 767.5}

## C[Si](C)(C)C=CC(O)C=O

{"ion_formed": "C[Si](C)(C)C=CC(O)C=[OH+]", "atom": "O", "proton_affinity_kj_per_mol": 817.2}
{"ion_formed": "C[Si](C)(C)C=CC([OH2+])C=O", "atom": "O", "proton_affinity_kj_per_mol": 803.6}

## CSC(C)CCC(C)(C)C

{"ion_formed": "C[SH+]C(C)CCC(C)(C)C", "atom": "S", "proton_affinity_kj_per_mol": 867.2}

## CCc1ccc2nc(C3CC3)[nH]c2c1

{"ion_formed": "CCc1ccc2[nH+]c(C3CC3)[nH]c2c1", "atom": "N", "proton_affinity_kj_per_mol": 984.3}

## NC(CO)C[N+](=O)[O-]

{"ion_formed": "[NH3+]C(CO)C[N+](=O)[O-]", "atom": "N", "proton_affinity_kj_per_mol": 907.3}

## O=C(O)C(=NC1CCOC1)C1CCCC1

{"ion_formed": "O=C(O)C(=[NH+]C1CCOC1)C1CCCC1", "atom": "N", "proton_affinity_kj_per_mol": 937.2}
{"ion_formed": "O=C(O)C(=NC1CC[OH+]C1)C1CCCC1", "atom": "O", "proton_affinity_kj_per_mol": 850.5}
{"ion_formed": "OC(=[OH+])C(=NC1CCOC1)C1CCCC1", "atom": "O", "proton_affinity_kj_per_mol": 849.1}

## C#CCC(=O)Cc1ccccc1

{"ion_formed": "C#CCC(=[OH+])Cc1ccccc1", "atom": "O", "proton_affinity_kj_per_mol": 845.9}

## COCNC(=O)C(CC#N)C(N)=O

{"ion_formed": "COCNC(=O)C(CC#N)C(N)=[OH+]", "atom": "O", "proton_affinity_kj_per_mol": 894.6}
{"ion_formed": "COCNC(=[OH+])C(CC#N)C(N)=O", "atom": "O", "proton_affinity_kj_per_mol": 892.3}
{"ion_formed": "C[OH+]CNC(=O)C(CC#N)C(N)=O", "atom": "O", "proton_affinity_kj_per_mol": 870.5}